Bonds broken and formed (calculated, isolated molecules, 298.15 K, bond dissociation enthalpies in kcal/mol, ±0.8 kcal/mol):

O=CN(B(O)O)C(C=Nc1onc2c1NCCCC2)c1nnon1 + water (O) → O=C(O)N(B(O)O)C(C=Nc1onc2c1NCCCC2)c1nnon1 + hydrogen ([H][H])
Broken: C-H in O=CN(B(O)O)C(C=Nc1onc2c1NCCCC2)c1nnon1 97.4, O-H in water (O) 118.6
Formed: C-O in O=C(O)N(B(O)O)C(C=Nc1onc2c1NCCCC2)c1nnon1 106.3, H-H in hydrogen ([H][H]) 104.1
ΔH = 216.0 - 210.4 = 5.6 kcal/mol